## Isomers, computed (isolated molecules, 298.15 K)

### C4H6FN (±0.007 eV)

isomer	enthalpy above the lowest of these (eV)
N=C/C=C/CF	0.000
N=C/C=C\CF	0.069

### C6H12O3 (±0.018 eV)

isomer	enthalpy above the lowest of these (eV)
COC/C=C/COOC	5.037
CC[C@H](O)CC(=O)OC	0.459
CCC[C@H](O)CC(=O)O	0.000
OOC[C@H](O)CC1CC1	4.418
CC[C@H](O)COC(C)=O	0.390

### C14H14BrFN6O2 (±0.015 eV)

isomer	enthalpy above the lowest of these (eV)
C=CN(C)c1nn[nH]c1/N=N\c1cc(Br)c(F)c(C(C)=O)c1CO	0.435
C=CN(C)c1nn[nH]c1/N=N/c1cc(Br)c(F)c(C(C)=O)c1CO	0.000

### C11H16N2O (±0.03 eV)

isomer	enthalpy above the lowest of these (eV)
CCCNC(=O)NCc1ccccc1	0.090
CON1CCN(c2ccccc2)CC1	3.024
NN1CCO[C@H](Cc2ccccc2)C1	2.101
CCCC(=N)OCc1ccc(N)cc1	0.840
CCNC(=O)NCCc1ccccc1	0.000
CN(C)CN(C=O)Cc1ccccc1	1.104
CC(=O)NCNCCc1ccccc1	0.488
NC[C@H]1CN(c2ccccc2)CCO1	1.480
CC(C)(C)[C@H](Cc1ccncc1)N=O	2.957
ON1CCN(Cc2ccccc2)CC1	2.658
OCN1CCN(c2ccccc2)CC1	1.470
CC(C)CN(C=O)Cc1ccncc1	0.699

### C17H24ClNO2 (±0.04 eV)

isomer	enthalpy above the lowest of these (eV)
CCO[C@H]1CCC[C@@H](NC(=O)c2ccc(Cl)c(C)c2)CC1	0.000
CO[C@H](c1ccnc(C(C)(C)CCl)c1)[C@@H]1C[C@H](C(C)=O)C1	1.270

### C3H6ClNO (±0.013 eV)

isomer	enthalpy above the lowest of these (eV)
NCC(=O)CCl	0.000
O/N=C/CCCl	1.301
COC(=N)CCl	0.081
C/C(CCl)=N\O	1.136

### C13H17NO2 (±0.011 eV)

isomer	enthalpy above the lowest of these (eV)
O/N=C\c1ccccc1OC1CCCCC1	0.100
O/N=C/c1ccccc1OC1CCCCC1	0.000

### C6H9BO3 (±0.02 eV)

isomer	enthalpy above the lowest of these (eV)
CC(=O)C=C=CCB(O)O	0.000
CC#C/C=C(\O)CB(O)O	0.244
OB(O)C=C=CC[C@H]1CO1	1.236